# Isomers, computed (isolated molecules, 298.15 K)

## C4H7BrF3N (±0.4 kcal/mol)

{"isomer": "N[C@@H](CBr)CC(F)(F)F", "delta_h_relative_to_the_lowest_isomer_listed_kcal_per_mol": 0.0}
{"isomer": "NCC[C@@H](Br)C(F)(F)F", "delta_h_relative_to_the_lowest_isomer_listed_kcal_per_mol": 4.2}
{"isomer": "NC[C@@H](CBr)C(F)(F)F", "delta_h_relative_to_the_lowest_isomer_listed_kcal_per_mol": 3.1}
{"isomer": "NC[C@@H](Br)CC(F)(F)F", "delta_h_relative_to_the_lowest_isomer_listed_kcal_per_mol": 1.3}

## C13H10N4O5 (±0.9 kcal/mol)

{"isomer": "CC(=O)c1oncc1OC(=O)c1nncc2c(CN)coc12", "delta_h_relative_to_the_lowest_isomer_listed_kcal_per_mol": 3.7}
{"isomer": "COC(=O)c1cc(NC(=O)c2ccnnc2)cc([N+](=O)[O-])c1", "delta_h_relative_to_the_lowest_isomer_listed_kcal_per_mol": 0.0}

## C12H12N6 (±0.3 kcal/mol)

{"isomer": "CC(C)c1ccc(/N=C\\c2nn[nH]c2C#N)nc1", "delta_h_relative_to_the_lowest_isomer_listed_kcal_per_mol": 5.1}
{"isomer": "CC(C)c1ccc(/N=C/c2nn[nH]c2C#N)nc1", "delta_h_relative_to_the_lowest_isomer_listed_kcal_per_mol": 0.0}

## C2H4BClO (±0.2 kcal/mol)

{"isomer": "O=CCBCl", "delta_h_relative_to_the_lowest_isomer_listed_kcal_per_mol": 0.0}
{"isomer": "O=CBCCl", "delta_h_relative_to_the_lowest_isomer_listed_kcal_per_mol": 37.6}